**Conformers (calculated, isolated molecules, atoms numbered as in the SMILES, hydrogens last, ±0.1 kcal/mol)**

**C=C(/C=C/P(C)C)c1ccco1**

conformer: shape | energy above the lowest (kcal/mol)
1: C1-C2-C3-C4 -161°; C3-C4-P5-C6 131°; C1-C2-C8-C9 -154° | 0.00
2: C1-C2-C3-C4 -37°; C3-C4-P5-C6 134°; C1-C2-C8-C9 175° | 0.22
3: C1-C2-C3-C4 -37°; C3-C4-P5-C6 19°; C1-C2-C8-C9 174° | 0.28

**C=C(/C=C\P(C)C)c1ccco1**

1: C1-C2-C3-C4 -50°; C3-C4-P5-C6 -56°; C1-C2-C8-C9 174° | 0.00
2: C1-C2-C3-C4 -46°; C3-C4-P5-C6 -150°; C1-C2-C8-C9 172° | 0.08

**C(=C(/Nc1ccnnc1)n1ncnn1)/n1cnnn1**

1: C1-C2-N3-C4 138°; C2-N3-C4-C5 -8°; C1-C2-N10-N11 -37°; C2-C1-N15-C16 -159°; hydrogen bond N3-H···N19 2.07 Å | 0.00
2: C1-C2-N3-C4 137°; C2-N3-C4-C5 170°; C1-C2-N10-N11 -34°; C2-C1-N15-C16 -158°; hydrogen bond N3-H···N19 2.06 Å | 0.19
3: C1-C2-N3-C4 -60°; C2-N3-C4-C5 9°; C1-C2-N10-N11 -3°; C2-C1-N15-C16 -25° | 0.91
4: C1-C2-N3-C4 -57°; C2-N3-C4-C5 6°; C1-C2-N10-N11 179°; C2-C1-N15-C16 -30° | 1.61
5: C1-C2-N3-C4 75°; C2-N3-C4-C5 165°; C1-C2-N10-N11 1°; C2-C1-N15-C16 8° | 2.07

**C(=C(\Nc1ccnnc1)n1ncnn1)/n1cnnn1**

1: C1-C2-N3-C4 134°; C2-N3-C4-C5 -25°; C1-C2-N10-N11 -53°; C2-C1-N15-C16 -22° | 0.00
2: C1-C2-N3-C4 -51°; C2-N3-C4-C5 9°; C1-C2-N10-N11 -29°; C2-C1-N15-C16 -37° | 1.32
3: C1-C2-N3-C4 -64°; C2-N3-C4-C5 11°; C1-C2-N10-N11 130°; C2-C1-N15-C16 -19° | 1.64
4: C1-C2-N3-C4 -52°; C2-N3-C4-C5 -177°; C1-C2-N10-N11 -27°; C2-C1-N15-C16 -42° | 1.98
5: C1-C2-N3-C4 -72°; C2-N3-C4-C5 -173°; C1-C2-N10-N11 133°; C2-C1-N15-C16 -19° | 2.39

**C=CO[C@H](C)/C=C\C(C)=O**

1: C1-C2-O3-C4 -1°; C2-O3-C4-C5 -166°; O3-C4-C6-C7 -157°; C6-C7-C8-C9 168° | 0.00
2: C1-C2-O3-C4 0°; C2-O3-C4-C5 -81°; O3-C4-C6-C7 -154°; C6-C7-C8-C9 168° | 0.88
3: C1-C2-O3-C4 -165°; C2-O3-C4-C5 -167°; O3-C4-C6-C7 -151°; C6-C7-C8-C9 166° | 1.64
4: C1-C2-O3-C4 166°; C2-O3-C4-C5 -76°; O3-C4-C6-C7 -155°; C6-C7-C8-C9 169° | 1.92